**Computed geometry and vibrations (gas phase, Å, at the energy minimum)**

CP(C)[C@@H]1CCNCN1/C=N/O, C7H16N3OP

28
CP(C)[C@@H]1CCNCN1/C=N/O C7H16N3OP
H -1.15 -0.27 -2.91
H -3.56 1.74 2.25
H -0.83 0.14 3.03
H 1.83 -1.12 1.13
N -0.05 -0.23 1.12
H 0.19 2.23 -0.11
H 0.55 -0.03 -3.36
H 2.66 0.48 -0.52
C -0.98 0.31 1.97
O -2.83 1.27 2.66
P 0.37 -1.36 -1.32
H -0.22 -1.58 -3.65
H 1.27 -0.52 2.70
H -1.04 -3.31 -1.55
C -0.17 -0.74 -2.96
H -2.01 -1.90 -1.08
H -1.01 -2.73 0.12
H 1.71 1.66 1.96
C 1.32 -0.30 1.64
C -0.13 0.12 -0.30
H 2.66 2.19 -0.12
N -2.01 0.95 1.55
C 0.70 1.38 -0.58
C 2.11 1.26 0.00
C -1.07 -2.42 -0.92
H 0.74 1.58 -1.65
N 2.11 0.90 1.42
H -1.18 0.32 -0.52

Harmonic vibrations (cm^-1): 40, 44, 115, 132, 154, 168, 175, 206, 229, 245, 272, 283, 297, 322, 333, 387, 470, 482, 560, 596, 632, 692, 731, 745, 821, 828, 838, 871, 898, 919, 928, 959, 966, 975, 987, 1041, 1053, 1108, 1139, 1168, 1206, 1259, 1267, 1286, 1316, 1321, 1331, 1357, 1371, 1380, 1404, 1412, 1466, 1466, 1468, 1475, 1480, 1486, 1491, 1501, 1502, 1689, 3022, 3027, 3029, 3043, 3064, 3073, 3083, 3102, 3111, 3115, 3121, 3129, 3129, 3134, 3499, 3860
Zero-point energy: 6.527 eV
Entropy at 298.15 K (vibrations below 60 cm^-1 counted as 60): 482.1 J/(mol K)
Rotational constants (GHz): 0.977, 0.632, 0.484

C=CCN=[N+]=[N-], C3H5N3

11
C=CCN=[N+]=[N-] C3H5N3
H 0.49 1.21 0.83
N -0.71 -0.35 1.63
C -0.46 0.16 -0.77
H -1.26 1.42 0.77
H 1.55 0.60 -1.22
H 0.59 -0.26 -2.55
H -1.39 -0.29 -1.11
N 0.15 -1.24 1.63
C 0.61 0.16 -1.55
N 0.88 -2.10 1.71
C -0.46 0.70 0.62

Harmonic vibrations (cm^-1): 64, 90, 224, 350, 422, 576, 619, 716, 910, 939, 955, 994, 1021, 1158, 1253, 1288, 1319, 1366, 1460, 1503, 1693, 2172, 3044, 3128, 3146, 3171, 3242
Zero-point energy: 2.283 eV
Entropy at 298.15 K (vibrations below 60 cm^-1 counted as 60): 333.1 J/(mol K)
Rotational constants (GHz): 6.865, 2.640, 2.062

C/C(=C\c1ccncc1)Oc1ccccc1, C14H13NO

29
C/C(=C\c1ccncc1)Oc1ccccc1 C14H13NO
H 0.78 1.63 2.32
C 0.44 0.34 -0.00
C 1.71 0.80 0.57
H -4.87 -0.20 0.71
C 4.10 1.07 0.61
C 2.90 1.89 2.35
H 2.91 2.41 3.30
C 0.12 0.30 -1.31
H -0.80 -2.58 -0.78
H 1.37 -0.07 -3.00
C -1.94 -0.78 -0.87
C -3.98 -0.72 0.39
H -3.24 0.91 -0.82
C -1.69 -2.07 -0.45
C 1.71 1.46 1.80
C -2.59 -2.69 0.41
H -0.31 0.04 0.72
C 0.94 0.77 -2.46
C 2.96 0.59 -0.02
N 4.10 1.71 1.78
H -4.44 -2.51 1.49
C -3.08 -0.09 -0.46
H 1.74 1.43 -2.14
C -3.74 -2.02 0.83
O -1.08 -0.17 -1.77
H -2.41 -3.70 0.75
H 5.07 0.91 0.15
H 0.28 1.30 -3.15
H 3.05 0.04 -0.95

Harmonic vibrations (cm^-1): 25, 36, 51, 80, 106, 123, 202, 220, 287, 327, 380, 387, 394, 419, 434, 501, 527, 537, 613, 623, 658, 677, 706, 751, 773, 805, 830, 845, 851, 873, 885, 920, 949, 981, 984, 1003, 1004, 1008, 1019, 1035, 1043, 1065, 1091, 1092, 1108, 1172, 1179, 1192, 1240, 1248, 1264, 1285, 1316, 1345, 1358, 1381, 1432, 1445, 1488, 1490, 1494, 1528, 1531, 1592, 1641, 1643, 1646, 1703, 3049, 3116, 3163, 3169, 3171, 3175, 3186, 3191, 3194, 3203, 3207, 3209, 3214
Zero-point energy: 6.391 eV
Entropy at 298.15 K (vibrations below 60 cm^-1 counted as 60): 489.1 J/(mol K)
Rotational constants (GHz): 1.133, 0.264, 0.238

CN[C@@H](B(O)O)C(C)(C)n1nnc(C)c1OC(F)(F)F, C9H16BF3N4O3

36
CN[C@@H](B(O)O)C(C)(C)n1nnc(C)c1OC(F)(F)F C9H16BF3N4O3
C -0.95 0.23 0.60
F 2.28 2.15 -2.78
H 0.40 1.92 0.87
C 0.96 -0.17 -4.11
H 2.12 -0.40 2.96
C -0.65 1.67 0.98
H -3.06 0.68 0.40
B -0.38 -2.33 1.12
H -1.32 -2.30 -0.63
N -1.59 -0.65 -1.62
H 0.60 -0.96 -4.76
O -0.97 -2.90 0.04
C -0.04 -0.78 1.35
H 1.31 1.16 2.80
O 0.01 -3.16 2.13
F 0.68 2.99 -1.62
C 0.13 -0.18 -2.87
H -0.20 -4.08 1.93
H -0.13 -1.33 3.30
H -2.74 -1.04 0.62
H -1.24 2.35 0.36
F 2.63 2.74 -0.74
C 0.36 0.34 -1.62
C -2.42 -0.04 0.90
H -2.54 0.08 1.98
H 0.97 -0.65 0.93
H 2.01 -0.35 -3.88
H -0.92 1.81 2.02
N -0.72 0.04 -0.86
H 1.19 0.27 4.31
C 1.75 2.20 -1.56
N -0.01 -0.47 2.78
O 1.46 0.96 -1.08
H 0.89 0.78 -4.63
C 1.22 0.17 3.23
N -1.09 -0.77 -2.82

Harmonic vibrations (cm^-1): 24, 37, 48, 59, 76, 83, 99, 130, 143, 168, 182, 194, 196, 229, 245, 258, 270, 304, 319, 338, 346, 357, 366, 380, 412, 420, 453, 480, 520, 548, 560, 578, 624, 630, 663, 668, 716, 720, 732, 763, 781, 807, 840, 882, 934, 962, 1006, 1010, 1019, 1027, 1044, 1060, 1073, 1094, 1135, 1149, 1158, 1186, 1195, 1221, 1234, 1244, 1264, 1269, 1286, 1299, 1306, 1357, 1362, 1385, 1403, 1419, 1427, 1430, 1460, 1485, 1490, 1496, 1501, 1502, 1510, 1516, 1520, 1534, 1547, 1634, 2939, 2982, 3058, 3058, 3062, 3086, 3127, 3129, 3137, 3144, 3152, 3158, 3166, 3562, 3697, 3847
Zero-point energy: 7.632 eV
Entropy at 298.15 K (vibrations below 60 cm^-1 counted as 60): 612.4 J/(mol K)
Rotational constants (GHz): 0.484, 0.271, 0.216

O=[N+]([O-])Cc1cccc(-c2ccc(Cl)cc2)c1, C13H10ClNO2

27
O=[N+]([O-])Cc1cccc(-c2ccc(Cl)cc2)c1 C13H10ClNO2
C -3.64 1.21 -0.87
C 0.38 -2.79 0.02
O 3.58 1.06 1.41
N 3.87 -0.09 1.12
H 4.12 -1.40 -0.48
H 2.51 -3.11 -0.01
C 1.71 -2.38 -0.05
H -2.75 -0.66 -1.37
H 0.14 -3.84 0.11
H 3.58 0.26 -0.90
H 1.24 0.96 -0.30
C -0.64 -1.85 -0.02
C 0.99 -0.09 -0.20
C -2.30 2.70 0.48
H -2.19 3.64 0.99
H -1.67 -2.17 0.06
C -3.47 2.42 -0.21
C -1.43 0.52 -0.16
Cl -4.74 3.60 -0.25
C -1.28 1.75 0.50
C 2.01 -1.03 -0.17
C -2.62 0.27 -0.84
H -0.38 1.95 1.06
H -4.56 1.02 -1.41
C 3.44 -0.58 -0.23
O 4.45 -0.88 1.85
C -0.35 -0.48 -0.13

Harmonic vibrations (cm^-1): 19, 35, 46, 57, 82, 104, 163, 232, 256, 264, 302, 339, 417, 420, 459, 472, 486, 504, 530, 588, 642, 652, 678, 710, 729, 752, 785, 824, 843, 849, 895, 917, 930, 949, 969, 985, 992, 999, 1017, 1034, 1068, 1119, 1122, 1125, 1189, 1200, 1207, 1217, 1288, 1314, 1322, 1332, 1350, 1353, 1406, 1423, 1474, 1484, 1518, 1542, 1611, 1614, 1637, 1645, 1657, 3109, 3182, 3183, 3184, 3188, 3188, 3192, 3207, 3213, 3215
Zero-point energy: 5.518 eV
Entropy at 298.15 K (vibrations below 60 cm^-1 counted as 60): 509.1 J/(mol K)
Rotational constants (GHz): 0.974, 0.175, 0.153

CN(C[C@@H](O)NO)C[P@@]([C@@H](N)CN)n1nnc(C(F)(F)F)n1, C8H18F3N8O2P

40
CN(C[C@@H](O)NO)C[P@@]([C@@H](N)CN)n1nnc(C(F)(F)F)n1 C8H18F3N8O2P
C -2.64 -0.42 0.09
N 0.42 -2.13 1.62
H 2.61 2.73 0.49
C 0.94 -2.66 -0.36
N 0.15 -1.62 -0.53
H -5.05 -0.56 -0.75
C -0.39 1.31 0.27
N -4.75 0.41 -0.74
C 0.66 2.58 2.01
H -2.51 -2.46 -0.06
N 3.22 0.28 -0.01
H 1.37 2.96 -0.74
H 4.34 -1.06 -0.76
H 1.60 2.76 2.52
N -3.15 -1.76 0.28
H -5.57 0.98 -0.56
H 0.24 3.55 1.68
H 1.74 0.55 -1.47
H -3.33 -1.96 1.26
N -0.16 -1.32 0.73
O 3.39 -1.01 -0.62
F 0.76 -4.49 -1.79
P -1.23 -0.01 1.24
H -3.38 1.60 0.27
F 2.74 -3.88 -1.21
N 1.12 -3.00 0.93
O 3.33 1.69 -1.87
H -1.07 2.17 0.18
N 0.87 1.67 0.90
H 4.11 2.00 -1.41
H -0.04 2.13 2.72
H -0.21 0.93 -0.74
H -4.16 0.43 1.33
C 1.82 2.22 -0.07
C -3.76 0.58 0.32
F 1.60 -2.68 -2.60
C 2.48 1.13 -0.91
H 2.63 0.10 0.80
H -2.29 -0.33 -0.94
C 1.53 -3.43 -1.51

Harmonic vibrations (cm^-1): 21, 36, 40, 44, 47, 55, 61, 75, 88, 114, 120, 139, 151, 178, 205, 213, 237, 250, 257, 262, 274, 280, 304, 321, 322, 324, 344, 356, 388, 390, 411, 427, 435, 475, 494, 526, 555, 571, 598, 601, 711, 736, 767, 771, 792, 844, 851, 865, 884, 905, 906, 955, 1006, 1024, 1038, 1048, 1060, 1068, 1081, 1107, 1121, 1146, 1147, 1158, 1181, 1185, 1196, 1208, 1216, 1223, 1235, 1252, 1253, 1274, 1292, 1296, 1310, 1335, 1342, 1357, 1374, 1400, 1408, 1433, 1439, 1444, 1459, 1477, 1494, 1503, 1511, 1513, 1514, 1573, 1648, 1654, 2950, 2960, 2964, 2991, 3054, 3056, 3074, 3077, 3086, 3100, 3132, 3477, 3494, 3506, 3591, 3595, 3805, 3843
Zero-point energy: 8.476 eV
Entropy at 298.15 K (vibrations below 60 cm^-1 counted as 60): 692.0 J/(mol K)
Rotational constants (GHz): 0.286, 0.216, 0.149